**Calculated bonds broken and formed (gas phase, 298.15 K, bond dissociation enthalpies in kcal/mol, ±0.5 kcal/mol)**

CP(C)C(O)CCCl + N → CP(C)C(N)(O)CCCl + [H][H]
Broken: C-H in CP(C)C(O)CCCl 89.7, N-H in N 107.2
Formed: C-N in CP(C)C(N)(O)CCCl 81.6, H-H in [H][H] 104.1
ΔH = 196.9 - 185.7 = 11.2 kcal/mol

CP(C)CC(N)O + Cl → CP(C)CC(O)Cl + N
Broken: C-N in CP(C)CC(N)O 87.5, Cl-H in Cl 103.0
Formed: C-Cl in CP(C)CC(O)Cl 82.8, N-H in N 107.2
ΔH = 190.5 - 190.0 = 0.5 kcal/mol